Bonds broken and formed (calculated, gas phase, 298.15 K, bond dissociation enthalpies in kcal/mol, ±0.5 kcal/mol)

C#CC1CCCC(CC)N1 + ClCl -> C#CCl + CCC1CCCC(Cl)N1
Broken: C-C in C#CC1CCCC(CC)N1 117.2, Cl-Cl in ClCl 57.8
Formed: C-Cl in C#CCl 109.6, C-Cl in CCC1CCCC(Cl)N1 83.7
ΔH = 175.0 - 193.3 = -18.3 kcal/mol